Geometry of N[C@H]1[C@H]2CCCC[C@H]2CS[C@@H]1/C=C\c1c[nH]cn1, C14H21N3S, calculated (isolated molecules, Å, at the energy minimum):

39
N[C@H]1[C@H]2CCCC[C@H]2CS[C@@H]1/C=C\c1c[nH]cn1 C14H21N3S
N 0.7904 -1.0846 -1.2206
C 0.1992 -0.1138 -0.3076
C -1.1895 -0.5317 0.1997
C -2.1697 -0.7652 -0.9752
C -2.7501 -2.1801 -1.0138
C -1.6369 -3.2085 -0.8535
C -0.9604 -3.0812 0.5226
C -1.2083 -1.7180 1.1769
C -0.3044 -1.4789 2.3821
S 1.4201 -1.1472 1.9526
C 1.1560 0.2656 0.8449
C 0.7341 1.5012 1.5818
C 0.9866 2.7596 1.1891
C 1.7027 3.1978 0.0011
C 2.0276 4.4984 -0.3016
N 2.6919 4.4488 -1.5004
C 2.7427 3.1455 -1.8777
N 2.1598 2.3614 -1.0061
H 1.5552 -0.6312 -1.7068
H 1.2037 -1.8393 -0.6834
H 0.0534 0.8015 -0.8863
H -1.5437 0.3305 0.7753
H -1.6310 -0.5978 -1.9088
H -2.9796 -0.0353 -0.9327
H -3.4975 -2.3112 -0.2264
H -3.2698 -2.3307 -1.9612
H -0.9021 -3.0299 -1.6381
H -2.0231 -4.2194 -0.9887
H 0.1119 -3.2654 0.4404
H -1.3475 -3.8449 1.2021
H -2.2270 -1.7434 1.5798
H -0.6843 -0.6486 2.9804
H -0.2792 -2.3597 3.0252
H 2.1302 0.4419 0.3913
H 0.1803 1.3702 2.5035
H 0.6317 3.5664 1.8197
H 1.8518 5.4197 0.2221
H 3.0647 5.2293 -2.0081
H 3.2102 2.8280 -2.7934

Rotational constants (GHz): 0.747, 0.227, 0.202